# Acidities, calculated (isolated molecules, 298.15 K, machine-learned potential, ±0.5 kcal/mol)

## O=C(O)C1CCN(Br)CC1

ion formed             atom  deprotonation enthalpy (kcal/mol)
O=C([O-])C1CCN(Br)CC1  O     337.6
O=C(O)[C-]1CCN(Br)CC1  C     360.7

## O=C(O)C1CCN(C(=O)O)CC1

ion formed                 atom  deprotonation enthalpy (kcal/mol)
O=C([O-])C1CCN(C(=O)O)CC1  O     336.6
O=C(O)C1CCN(C(=O)[O-])CC1  O     337.9
O=C(O)[C-]1CCN(C(=O)O)CC1  C     360.4

## O=C(O)C1CCN(C(F)(F)F)CC1

ion formed                   atom  deprotonation enthalpy (kcal/mol)
O=C([O-])C1CCN(C(F)(F)F)CC1  O     336.7
O=C(O)[C-]1CCN(C(F)(F)F)CC1  C     360.0

## O=C(O)C1CCN(CO)CC1

ion formed             atom  deprotonation enthalpy (kcal/mol)
O=C([O-])C1CCN(CO)CC1  O     340.8
O=C(O)[C-]1CCN(CO)CC1  C     364.5
O=C(O)C1CCN(C[O-])CC1  O     366.8

## O=C(O)C1CCN(F)CC1

ion formed            atom  deprotonation enthalpy (kcal/mol)
O=C([O-])C1CCN(F)CC1  O     337.2
O=C(O)[C-]1CCN(F)CC1  C     360.3

## O=C(O)C1CCN(O)CC1

ion formed            atom  deprotonation enthalpy (kcal/mol)
O=C([O-])C1CCN(O)CC1  O     341.5
O=C(O)[C-]1CCN(O)CC1  C     364.8
O=C(O)C1CCN([O-])CC1  O     371.0

## O=C(O)C1CCN(S)CC1

ion formed            atom  deprotonation enthalpy (kcal/mol)
O=C([O-])C1CCN(S)CC1  O     338.9
O=C(O)C1CCN([S-])CC1  S     341.2
O=C(O)[C-]1CCN(S)CC1  C     362.6

## O=C(O)C1CCN([N+](=O)[O-])CC1

ion formed                       atom  deprotonation enthalpy (kcal/mol)
O=C([O-])C1CCN([N+](=O)[O-])CC1  O     332.2
O=C(O)[C-]1CCN([N+](=O)[O-])CC1  C     355.8